Bond strengths of CC(C)(C)c1cnccc1C=O (computed, isolated molecules, 298.15 K, ±2 kJ/mol)

| bond | radicals formed | bond dissociation enthalpy (kJ/mol) |
| --- | --- | --- |
| C-C | [CH3] (methyl radical) + C[C](C)c1cnccc1C=O | 309 |
| C-H | CC(C)(C)c1cnccc1[C]=O + [H] (hydrogen atom) | 366 |
| C-C | CC(C)(C)c1[c]ccnc1 + [CH]=O (formyl radical) | 376 |
| C-C | C[C](C)C (tert-butyl radical) + O=Cc1[c]cncc1 | 401 |
| C-H | [CH2]C(C)(C)c1cnccc1C=O + [H] (hydrogen atom) | 417 |
| C-H | CC(C)(C)c1[c]nccc1C=O + [H] (hydrogen atom) | 439 |
| C-H | CC(C)(C)c1cn[c]cc1C=O + [H] (hydrogen atom) | 452 |
| C-H | CC(C)(C)c1cnc[c]c1C=O + [H] (hydrogen atom) | 474 |